# Effects of one substituent, computed (isolated molecules, 298.15 K, ±2 kJ/mol)

## Bond dissociation enthalpy

substituent	molecule	product	bond dissociation enthalpy (kJ/mol)
formyl	O=Cc1cccc(OC[N+](=O)[O-])c1	O=Cc1c[c]ccc1 + [O]C[N+](=O)[O-]	423.4
methoxycarbonyl	COC(=O)c1cccc(OC[N+](=O)[O-])c1	COC(=O)c1c[c]ccc1 + [O]C[N+](=O)[O-]	423.7
chloro	O=[N+]([O-])COc1cccc(Cl)c1	[O]C[N+](=O)[O-] + Clc1c[c]ccc1	421.4
hydroxy	O=[N+]([O-])COc1cccc(O)c1	[O]C[N+](=O)[O-] + Oc1c[c]ccc1	423.7
cyano	N#Cc1cccc(OC[N+](=O)[O-])c1	N#Cc1c[c]ccc1 + [O]C[N+](=O)[O-]	420.9
dimethylamino	CN(C)c1cccc(OC[N+](=O)[O-])c1	CN(C)c1c[c]ccc1 + [O]C[N+](=O)[O-]	425.5
nitro	O=[N+]([O-])COc1cccc([N+](=O)[O-])c1	[O]C[N+](=O)[O-] + O=[N+]([O-])c1c[c]ccc1	421.6
amino	Nc1cccc(OC[N+](=O)[O-])c1	Nc1c[c]ccc1 + [O]C[N+](=O)[O-]	425.3
methylthio	CSc1cccc(OC[N+](=O)[O-])c1	CSc1c[c]ccc1 + [O]C[N+](=O)[O-]	423.6
carboxy	O=C(O)c1cccc(OC[N+](=O)[O-])c1	O=C(O)c1c[c]ccc1 + [O]C[N+](=O)[O-]	423.3
tert-butyl	CC(C)(C)c1cccc(OC[N+](=O)[O-])c1	CC(C)(C)c1c[c]ccc1 + [O]C[N+](=O)[O-]	425.1
acetamido	CC(=O)Nc1cccc(OC[N+](=O)[O-])c1	CC(=O)Nc1c[c]ccc1 + [O]C[N+](=O)[O-]	426.5
mercapto	O=[N+]([O-])COc1cccc(S)c1	[O]C[N+](=O)[O-] + Sc1c[c]ccc1	422.4
aminomethyl	NCc1cccc(OC[N+](=O)[O-])c1	NCc1c[c]ccc1 + [O]C[N+](=O)[O-]	426.9
vinyl	C=Cc1cccc(OC[N+](=O)[O-])c1	C=Cc1c[c]ccc1 + [O]C[N+](=O)[O-]	424.3
bromo	O=[N+]([O-])COc1cccc(Br)c1	[O]C[N+](=O)[O-] + Brc1c[c]ccc1	421.1
benzyl	O=[N+]([O-])COc1cccc(Cc2ccccc2)c1	[O]C[N+](=O)[O-] + [c]1cccc(Cc2ccccc2)c1	427.1
carbamoyl	NC(=O)c1cccc(OC[N+](=O)[O-])c1	NC(=O)c1c[c]ccc1 + [O]C[N+](=O)[O-]	425.1
methylsulfonyl	CS(=O)(=O)c1cccc(OC[N+](=O)[O-])c1	CS(=O)(=O)c1c[c]ccc1 + [O]C[N+](=O)[O-]	425.0
acetyl	CC(=O)c1cccc(OC[N+](=O)[O-])c1	CC(=O)c1c[c]ccc1 + [O]C[N+](=O)[O-]	424.0

substituent	molecule	product	bond dissociation enthalpy (kJ/mol)
nitro	O=C(CO)Nc1cccc([N+](=O)[O-])c1	[NH]C(=O)CO + O=[N+]([O-])c1c[c]ccc1	467.4
ethyl	CCc1cccc(NC(=O)CO)c1	CCc1c[c]ccc1 + [NH]C(=O)CO	464.4
mercapto	O=C(CO)Nc1cccc(S)c1	[NH]C(=O)CO + Sc1c[c]ccc1	465.2
carbamoyl	NC(=O)c1cccc(NC(=O)CO)c1	NC(=O)c1c[c]ccc1 + [NH]C(=O)CO	467.2
aminomethyl	NCc1cccc(NC(=O)CO)c1	NCc1c[c]ccc1 + [NH]C(=O)CO	466.2
benzyl	O=C(CO)Nc1cccc(Cc2ccccc2)c1	[NH]C(=O)CO + [c]1cccc(Cc2ccccc2)c1	465.1
cyclopropyl	O=C(CO)Nc1cccc(C2CC2)c1	[NH]C(=O)CO + [c]1cccc(C2CC2)c1	465.9
isopropyl	CC(C)c1cccc(NC(=O)CO)c1	CC(C)c1c[c]ccc1 + [NH]C(=O)CO	465.0
H	O=C(CO)Nc1ccccc1	[NH]C(=O)CO + [c]1ccccc1	463.5
chloro	O=C(CO)Nc1cccc(Cl)c1	[NH]C(=O)CO + Clc1c[c]ccc1	463.8
acetyl	CC(=O)c1cccc(NC(=O)CO)c1	CC(=O)c1c[c]ccc1 + [NH]C(=O)CO	466.0
vinyl	C=Cc1cccc(NC(=O)CO)c1	C=Cc1c[c]ccc1 + [NH]C(=O)CO	464.7
phenyl	O=C(CO)Nc1cccc(-c2ccccc2)c1	[NH]C(=O)CO + [c]1cccc(-c2ccccc2)c1	464.3
cyano	N#Cc1cccc(NC(=O)CO)c1	N#Cc1c[c]ccc1 + [NH]C(=O)CO	466.5
bromo	O=C(CO)Nc1cccc(Br)c1	[NH]C(=O)CO + Brc1c[c]ccc1	463.7
formyl	O=Cc1cccc(NC(=O)CO)c1	O=Cc1c[c]ccc1 + [NH]C(=O)CO	466.2
methoxycarbonyl	COC(=O)c1cccc(NC(=O)CO)c1	COC(=O)c1c[c]ccc1 + [NH]C(=O)CO	465.9
methylthio	CSc1cccc(NC(=O)CO)c1	CSc1c[c]ccc1 + [NH]C(=O)CO	466.2
acetoxy	CC(=O)Oc1cccc(NC(=O)CO)c1	CC(=O)Oc1c[c]ccc1 + [NH]C(=O)CO	464.7
hydroxy	O=C(CO)Nc1cccc(O)c1	[NH]C(=O)CO + Oc1c[c]ccc1	467.2

## Deprotonation enthalpy

substituent	molecule	product	deprotonation enthalpy (kJ/mol)
formyl	CN(C)N1CC(C=O)CC1=O	CN(C)N1CC(C=O)[CH-]C1=O	1503.6
isopropyl	CC(C)C1CC(=O)N(N(C)C)C1	CC(C)C1[CH-]C(=O)N(N(C)C)C1	1552.9
carbamoyl	CN(C)N1CC(C(N)=O)CC1=O	CN(C)N1CC(C(N)=O)[CH-]C1=O	1504.4
hydroxymethyl	CN(C)N1CC(CO)CC1=O	CN(C)N1CC(CO)[CH-]C1=O	1524.8
benzyl	CN(C)N1CC(Cc2ccccc2)CC1=O	CN(C)N1CC(Cc2ccccc2)[CH-]C1=O	1540.3
cyano	CN(C)N1CC(C#N)CC1=O	CN(C)N1CC(C#N)[CH-]C1=O	1496.7
methoxycarbonyl	COC(=O)C1CC(=O)N(N(C)C)C1	COC(=O)C1[CH-]C(=O)N(N(C)C)C1	1531.4
hydroxy	CN(C)N1CC(O)CC1=O	CN(C)N1CC(O)[CH-]C1=O	1512.6
methylsulfonyl	CN(C)N1CC(S(C)(=O)=O)CC1=O	CN(C)N1CC(S(C)(=O)=O)[CH-]C1=O	1467.7
methylthio	CSC1CC(=O)N(N(C)C)C1	CSC1[CH-]C(=O)N(N(C)C)C1	1510.5
vinyl	C=CC1CC(=O)N(N(C)C)C1	C=CC1[CH-]C(=O)N(N(C)C)C1	1539.6
amino	CN(C)N1CC(N)CC1=O	CN(C)N1CC(N)[CH-]C1=O	1537.4
carboxy	CN(C)N1CC(C(=O)O)CC1=O	CN(C)N1CC(C(=O)O)[CH-]C1=O	1510.7
tert-butyl	CN(C)N1CC(C(C)(C)C)CC1=O	CN(C)N1CC(C(C)(C)C)[CH-]C1=O	1543.3
acetyl	CC(=O)C1CC(=O)N(N(C)C)C1	CC(=O)C1[CH-]C(=O)N(N(C)C)C1	1517.4
mercapto	CN(C)N1CC(S)CC1=O	CN(C)N1CC(S)[CH-]C1=O	1510.5
cyclopropyl	CN(C)N1CC(C2CC2)CC1=O	CN(C)N1CC(C2CC2)[CH-]C1=O	1546.7
ethynyl	C#CC1CC(=O)N(N(C)C)C1	C#CC1[CH-]C(=O)N(N(C)C)C1	1533.5
ethyl	CCC1CC(=O)N(N(C)C)C1	CCC1[CH-]C(=O)N(N(C)C)C1	1551.7
aminomethyl	CN(C)N1CC(CN)CC1=O	CN(C)N1CC(CN)[CH-]C1=O	1543.0